**Conformers (calculated, gas phase, atoms numbered as in the SMILES, hydrogens last, ±0.1 kcal/mol)**

CC(=O)[C@@H](CN)CO:

{"conformer": "1", "shape": "C1-C2-C4-C5 -175°; C2-C4-C5-N6 65°; C4-C5-N6-H15 165°; C2-C4-C7-O8 -53°; C4-C7-O8-H19 -50°; hydrogen bond O8-H···N6 1.98 Å", "delta_e_kcal_per_mol": 0.00}
{"conformer": "2", "shape": "C1-C2-C4-C5 153°; C2-C4-C5-N6 -179°; C4-C5-N6-H15 75°; C2-C4-C7-O8 167°; C4-C7-O8-H19 50°; hydrogen bond O8-H···N6 1.97 Å", "delta_e_kcal_per_mol": 3.13}
{"conformer": "3", "shape": "C1-C2-C4-C5 166°; C2-C4-C5-N6 78°; C4-C5-N6-H15 -67°; C2-C4-C7-O8 -163°; C4-C7-O8-H19 69°; hydrogen bond O8-H···N6 2.17 Å", "delta_e_kcal_per_mol": 3.19}
{"conformer": "4", "shape": "C1-C2-C4-C5 84°; C2-C4-C5-N6 177°; C4-C5-N6-H15 166°; C2-C4-C7-O8 -71°; C4-C7-O8-H19 61°; hydrogen bond O8-H···O3 2.12 Å", "delta_e_kcal_per_mol": 3.35}
{"conformer": "5", "shape": "C1-C2-C4-C5 102°; C2-C4-C5-N6 -63°; C4-C5-N6-H15 -77°; C2-C4-C7-O8 -68°; C4-C7-O8-H19 52°; hydrogen bond O8-H···O3 2.02 Å", "delta_e_kcal_per_mol": 3.43}

CC(=O)[C@@H](CO)CCC(=O)O:

{"conformer": "1", "shape": "C1-C2-C4-C5 161°; C2-C4-C5-O6 -59°; C4-C5-O6-H18 71°; C2-C4-C7-C8 155°; C4-C7-C8-C9 -72°; hydrogen bond O6-H···O3 2.27 Å", "delta_e_kcal_per_mol": 0.00}
{"conformer": "2", "shape": "C1-C2-C4-C5 179°; C2-C4-C5-O6 59°; C4-C5-O6-H18 -67°; C2-C4-C7-C8 -66°; C4-C7-C8-C9 -84°; hydrogen bond O6-H···O3 2.08 Å", "delta_e_kcal_per_mol": 0.42}
{"conformer": "3", "shape": "C1-C2-C4-C5 40°; C2-C4-C5-O6 54°; C4-C5-O6-H18 90°; C2-C4-C7-C8 -59°; C4-C7-C8-C9 -96°; hydrogen bond O6-H···O10 1.91 Å", "delta_e_kcal_per_mol": 0.83}
{"conformer": "4", "shape": "C1-C2-C4-C5 154°; C2-C4-C5-O6 71°; C4-C5-O6-H18 -62°; C2-C4-C7-C8 -177°; C4-C7-C8-C9 -170°; hydrogen bond O6-H···O3 2.11 Å", "delta_e_kcal_per_mol": 1.27}
{"conformer": "5", "shape": "C1-C2-C4-C5 50°; C2-C4-C5-O6 58°; C4-C5-O6-H18 175°; C2-C4-C7-C8 73°; C4-C7-C8-C9 68°", "delta_e_kcal_per_mol": 1.44}

CC(=O)[C@@H](CO)CCO:

{"conformer": "1", "shape": "C1-C2-C4-C5 59°; C2-C4-C5-O6 43°; C4-C5-O6-H16 45°; C2-C4-C7-C8 -84°; C4-C7-C8-O9 50°; hydrogen bond O6-H···O9 1.86 Å; hydrogen bond O9-H···O3 1.98 Å", "delta_e_kcal_per_mol": 0.00}
{"conformer": "2", "shape": "C1-C2-C4-C5 -173°; C2-C4-C5-O6 52°; C4-C5-O6-H16 -73°; C2-C4-C7-C8 -77°; C4-C7-C8-O9 52°; hydrogen bond O6-H···O3 2.05 Å; hydrogen bond O9-H···O6 2.07 Å", "delta_e_kcal_per_mol": 0.59}
{"conformer": "3", "shape": "C1-C2-C4-C5 42°; C2-C4-C5-O6 52°; C4-C5-O6-H16 70°; C2-C4-C7-C8 -64°; C4-C7-C8-O9 -73°; hydrogen bond O6-H···O9 1.84 Å", "delta_e_kcal_per_mol": 1.30}
{"conformer": "4", "shape": "C1-C2-C4-C5 128°; C2-C4-C5-O6 66°; C4-C5-O6-H16 -48°; C2-C4-C7-C8 56°; C4-C7-C8-O9 56°; hydrogen bond O6-H···O3 2.02 Å", "delta_e_kcal_per_mol": 2.19}
{"conformer": "5", "shape": "C1-C2-C4-C5 113°; C2-C4-C5-O6 69°; C4-C5-O6-H16 -45°; C2-C4-C7-C8 79°; C4-C7-C8-O9 -57°; hydrogen bond O6-H···O3 2.03 Å", "delta_e_kcal_per_mol": 2.79}

CC(=O)[C@@H](CO)Cc1ccccc1:

{"conformer": "1", "shape": "C1-C2-C4-C5 133°; C2-C4-C5-O6 67°; C4-C5-O6-H20 -50°; C2-C4-C7-C8 58°; C4-C7-C8-C9 80°; hydrogen bond O6-H···O3 2.02 Å", "delta_e_kcal_per_mol": 0.00}
{"conformer": "2", "shape": "C1-C2-C4-C5 153°; C2-C4-C5-O6 68°; C4-C5-O6-H20 -61°; C2-C4-C7-C8 174°; C4-C7-C8-C9 92°; hydrogen bond O6-H···O3 2.09 Å", "delta_e_kcal_per_mol": 0.00}
{"conformer": "3", "shape": "C1-C2-C4-C5 142°; C2-C4-C5-O6 -54°; C4-C5-O6-H20 76°; C2-C4-C7-C8 62°; C4-C7-C8-C9 74°", "delta_e_kcal_per_mol": 0.78}
{"conformer": "4", "shape": "C1-C2-C4-C5 165°; C2-C4-C5-O6 -57°; C4-C5-O6-H20 71°; C2-C4-C7-C8 174°; C4-C7-C8-C9 106°; hydrogen bond O6-H···O3 2.20 Å", "delta_e_kcal_per_mol": 1.42}

CC(=O)[C@@H](CO)Cc1ccco1:

{"conformer": "1", "shape": "C1-C2-C4-C5 155°; C2-C4-C5-O6 66°; C4-C5-O6-H19 -61°; C2-C4-C7-C8 171°; C4-C7-C8-C9 108°; hydrogen bond O6-H···O3 2.07 Å", "delta_e_kcal_per_mol": 0.00}
{"conformer": "2", "shape": "C1-C2-C4-C5 142°; C2-C4-C5-O6 67°; C4-C5-O6-H19 -56°; C2-C4-C7-C8 56°; C4-C7-C8-C9 93°; hydrogen bond O6-H···O3 2.03 Å", "delta_e_kcal_per_mol": 0.47}
{"conformer": "3", "shape": "C1-C2-C4-C5 120°; C2-C4-C5-O6 -63°; C4-C5-O6-H19 169°; C2-C4-C7-C8 63°; C4-C7-C8-C9 -106°", "delta_e_kcal_per_mol": 1.37}
{"conformer": "4", "shape": "C1-C2-C4-C5 -180°; C2-C4-C5-O6 -64°; C4-C5-O6-H19 70°; C2-C4-C7-C8 -57°; C4-C7-C8-C9 110°; hydrogen bond O6-H···O3 2.17 Å", "delta_e_kcal_per_mol": 1.38}
{"conformer": "5", "shape": "C1-C2-C4-C5 41°; C2-C4-C5-O6 49°; C4-C5-O6-H19 76°; C2-C4-C7-C8 -71°; C4-C7-C8-C9 95°", "delta_e_kcal_per_mol": 1.44}

CC(=O)C[C@@H](C)CO:

{"conformer": "1", "shape": "C1-C2-C4-C5 170°; C2-C4-C5-C6 158°; C4-C5-C7-O8 49°; C5-C7-O8-H20 43°; hydrogen bond O8-H···O3 2.18 Å", "delta_e_kcal_per_mol": 0.00}
{"conformer": "2", "shape": "C1-C2-C4-C5 107°; C2-C4-C5-C6 -70°; C4-C5-C7-O8 46°; C5-C7-O8-H20 -79°; hydrogen bond O8-H···O3 2.09 Å", "delta_e_kcal_per_mol": 0.35}
{"conformer": "3", "shape": "C1-C2-C4-C5 -171°; C2-C4-C5-C6 72°; C4-C5-C7-O8 59°; C5-C7-O8-H20 68°", "delta_e_kcal_per_mol": 1.04}
{"conformer": "4", "shape": "C1-C2-C4-C5 167°; C2-C4-C5-C6 170°; C4-C5-C7-O8 -58°; C5-C7-O8-H20 -180°", "delta_e_kcal_per_mol": 1.10}
{"conformer": "5", "shape": "C1-C2-C4-C5 116°; C2-C4-C5-C6 -53°; C4-C5-C7-O8 -77°; C5-C7-O8-H20 61°; hydrogen bond O8-H···O3 1.89 Å", "delta_e_kcal_per_mol": 1.31}